**Conformers of O=C(O)[C@@H]1C[C@@H](OC(F)(F)F)c2c1ccnc2Br (computed, gas phase, atoms numbered as in the SMILES, hydrogens last, machine-learned potential, ±0.1 kcal/mol)**

{"conformer": "1", "shape": "O1-C2-O3-H19 1°; O1-C2-C4-C5 12°; C5-C6-O7-C8 -96°; C6-O7-C8-F9 -63°", "relative_energy_kcal_per_mol": 0.00}
{"conformer": "2", "shape": "O1-C2-O3-H19 0°; O1-C2-C4-C5 127°; C5-C6-O7-C8 -97°; C6-O7-C8-F9 56°", "relative_energy_kcal_per_mol": 0.57}
{"conformer": "3", "shape": "O1-C2-O3-H19 -1°; O1-C2-C4-C5 -147°; C5-C6-O7-C8 -92°; C6-O7-C8-F9 177°", "relative_energy_kcal_per_mol": 1.64}
{"conformer": "4", "shape": "O1-C2-O3-H19 0°; O1-C2-C4-C5 127°; C5-C6-O7-C8 76°; C6-O7-C8-F9 -169°", "relative_energy_kcal_per_mol": 2.84}